A relaxed molecule, calculated positions (Å). Atoms in no particular order

atom x y z
C1 4.122 -0.206 1.660
O2 -6.227 1.006 -2.196
H3 -6.649 1.851 -2.392
H4 1.408 -2.029 2.439
C5 0.041 -0.665 0.625
C6 -2.023 -0.333 -0.662
N7 5.535 -0.068 2.021
C8 -4.122 -0.036 -1.978
O9 5.976 -0.814 2.885
C10 -0.622 -0.086 -0.392
H11 3.803 -1.790 3.059
O12 -4.427 2.314 -2.448
C13 -2.682 0.224 -1.686
H14 -0.501 -1.357 1.261
H15 -4.235 -0.637 -2.887
H16 -2.544 -1.005 0.012
O17 6.190 0.783 1.436
H18 4.222 1.368 0.217
C19 1.450 -0.474 0.963
H20 -0.113 0.596 -1.064
C21 3.592 0.629 0.685
C22 3.355 -1.163 2.304
H23 1.842 1.149 -0.405
C24 2.258 0.491 0.344
C25 2.020 -1.286 1.949
H26 -4.602 -0.597 -1.178
C27 -4.899 1.233 -2.224
H28 -2.167 0.906 -2.351

SMILES: O=C(O)C/C=C/C=C/c1ccc([N+](=O)[O-])cc1